Bond strengths (computed, gas phase, 298.15 K, ±0.5 kcal/mol):

COc1cnc[nH]1:

bond: radicals formed, bond dissociation enthalpy (kcal/mol)
- C-O: methyl radical ([CH3]) + [O]c1cnc[nH]1, 49.0
- C-O: methoxy radical (C[O]) + [c]1cnc[nH]1, 106.7
- C-H: [CH2]Oc1cnc[nH]1 + hydrogen atom ([H]), 98.8
- C-H: COc1[c]nc[nH]1 + hydrogen atom ([H]), 118.0
- C-H: COc1cn[c][nH]1 + hydrogen atom ([H]), 116.2
- N-H: COC1=CN=C[N]1 + hydrogen atom ([H]), 82.0

Nc1cccc(S(=O)(=O)NCO)c1:

- C-N: amino radical ([NH2]) + O=S(=O)(NCO)c1c[c]ccc1, 105.4
- C-S: Nc1c[c]ccc1 + O=[S](=O)NCO, 87.5
- N-S: Nc1cccc([S](=O)=O)c1 + [NH]CO, 75.6
- C-N: [NH]S(=O)(=O)c1cccc(N)c1 + [CH2]O, 92.1
- C-O: [CH2]NS(=O)(=O)c1cccc(N)c1 + hydroxyl radical ([OH]), 95.2
- N-H: [NH]c1cccc(S(=O)(=O)NCO)c1 + hydrogen atom ([H]), 92.7
- C-H: Nc1[c]ccc(S(=O)(=O)NCO)c1 + hydrogen atom ([H]), 113.6
- C-H: Nc1c[c]cc(S(=O)(=O)NCO)c1 + hydrogen atom ([H]), 113.0
- C-H: Nc1cc[c]c(S(=O)(=O)NCO)c1 + hydrogen atom ([H]), 115.6
- N-H: Nc1cccc(S(=O)(=O)[N]CO)c1 + hydrogen atom ([H]), 105.2
- C-H: Nc1cccc(S(=O)(=O)N[CH]O)c1 + hydrogen atom ([H]), 95.1
- O-H: Nc1cccc(S(=O)(=O)NC[O])c1 + hydrogen atom ([H]), 107.8
- C-H: Nc1[c]c(S(=O)(=O)NCO)ccc1 + hydrogen atom ([H]), 115.1

COC(=O)c1ccc2ccc(OC)cc2n1:

- C-O: methyl radical ([CH3]) + COc1ccc2ccc(C([O])=O)nc2c1, 87.1
- C-O: methoxy radical (C[O]) + COc1ccc2ccc([C]=O)nc2c1, 100.2
- C-C: CO[C]=O + COc1ccc2cc[c]nc2c1, 99.2
- C-O: COC(=O)c1ccc2cc[c]cc2n1 + methoxy radical (C[O]), 103.6
- C-O: COC(=O)c1ccc2ccc([O])cc2n1 + methyl radical ([CH3]), 66.4
- C-H: [CH2]OC(=O)c1ccc2ccc(OC)cc2n1 + hydrogen atom ([H]), 99.0
- C-H: COC(=O)c1[c]cc2ccc(OC)cc2n1 + hydrogen atom ([H]), 115.2
- C-H: COC(=O)c1c[c]c2ccc(OC)cc2n1 + hydrogen atom ([H]), 112.6
- C-H: COC(=O)c1ccc2[c]cc(OC)cc2n1 + hydrogen atom ([H]), 113.1
- C-H: COC(=O)c1ccc2c[c]c(OC)cc2n1 + hydrogen atom ([H]), 114.7
- C-H: [CH2]Oc1ccc2ccc(C(=O)OC)nc2c1 + hydrogen atom ([H]), 98.4
- C-H: COC(=O)c1ccc2ccc(OC)[c]c2n1 + hydrogen atom ([H]), 115.5

NCCNS(=O)(=O)c1cccc(CO)c1:

- C-N: amino radical ([NH2]) + [CH2]CNS(=O)(=O)c1cccc(CO)c1, 88.3
- C-C: [CH2]N + [CH2]NS(=O)(=O)c1cccc(CO)c1, 80.7
- C-N: [CH2]CN + [NH]S(=O)(=O)c1cccc(CO)c1, 92.3
- N-S: [NH]CCN + O=[S](=O)c1cccc(CO)c1, 75.5
- C-S: NCCN[S](=O)=O + OCc1c[c]ccc1, 84.7
- C-C: NCCNS(=O)(=O)c1c[c]ccc1 + [CH2]O, 99.3
- C-O: [CH2]c1cccc(S(=O)(=O)NCCN)c1 + hydroxyl radical ([OH]), 81.6
- N-H: [NH]CCNS(=O)(=O)c1cccc(CO)c1 + hydrogen atom ([H]), 100.4
- C-H: N[CH]CNS(=O)(=O)c1cccc(CO)c1 + hydrogen atom ([H]), 92.8
- C-H: NC[CH]NS(=O)(=O)c1cccc(CO)c1 + hydrogen atom ([H]), 94.1
- N-H: NCC[N]S(=O)(=O)c1cccc(CO)c1 + hydrogen atom ([H]), 102.3
- C-H: NCCNS(=O)(=O)c1[c]ccc(CO)c1 + hydrogen atom ([H]), 114.4
- C-H: NCCNS(=O)(=O)c1c[c]cc(CO)c1 + hydrogen atom ([H]), 112.9
- C-H: NCCNS(=O)(=O)c1cc[c]c(CO)c1 + hydrogen atom ([H]), 113.3
- C-H: NCCNS(=O)(=O)c1cccc([CH]O)c1 + hydrogen atom ([H]), 85.2
- O-H: NCCNS(=O)(=O)c1cccc(C[O])c1 + hydrogen atom ([H]), 104.9
- C-H: NCCNS(=O)(=O)c1[c]c(CO)ccc1 + hydrogen atom ([H]), 114.1

COC(CC(N)=O)OC:

- C-O: methyl radical ([CH3]) + COC([O])CC(N)=O, 83.3
- C-O: methoxy radical (C[O]) + CO[CH]CC(N)=O, 88.6
- C-C: CO[CH]OC + [CH2]C(N)=O, 86.4
- C-C: [CH2]C(OC)OC + N[C]=O, 89.1
- C-N: COC(C[C]=O)OC + amino radical ([NH2]), 100.4
- C-H: [CH2]OC(CC(N)=O)OC + hydrogen atom ([H]), 97.7
- C-H: CO[C](CC(N)=O)OC + hydrogen atom ([H]), 94.7
- C-H: COC([CH]C(N)=O)OC + hydrogen atom ([H]), 96.6
- N-H: COC(CC([NH])=O)OC + hydrogen atom ([H]), 113.3

c1ccc(C2CN2)cc1:

- C-C: phenyl radical ([c]1ccccc1) + [CH]1CN1, 110.2
- C-H: [c]1ccc(C2CN2)cc1 + hydrogen atom ([H]), 112.9
- C-H: [c]1cccc(C2CN2)c1 + hydrogen atom ([H]), 112.4
- C-H: [c]1ccccc1C1CN1 + hydrogen atom ([H]), 113.9
- C-H: c1ccc([C]2CN2)cc1 + hydrogen atom ([H]), 96.9
- C-H: [CH]1NC1c1ccccc1 + hydrogen atom ([H]), 105.3
- N-H: c1ccc(C2C[N]2)cc1 + hydrogen atom ([H]), 94.8

C[Si](C)(C)CC(=O)C(=O)CC1CO1:

- C-Si: methyl radical ([CH3]) + C[Si](C)CC(=O)C(=O)CC1CO1, 92.4
- C-Si: C[Si](C)C + [CH2]C(=O)C(=O)CC1CO1, 89.0
- C-C: [CH2][Si](C)(C)C + O=[C]C(=O)CC1CO1, 87.7
- C-C: C[Si](C)(C)C[C]=O + O=[C]CC1CO1, 75.4
- C-C: C[Si](C)(C)CC(=O)[C]=O + [CH2]C1CO1, 81.9
- C-C: [CH2]C(=O)C(=O)C[Si](C)(C)C + [CH]1CO1, 89.2
- C-H: [CH2][Si](C)(C)CC(=O)C(=O)CC1CO1 + hydrogen atom ([H]), 101.7
- C-H: C[Si](C)(C)[CH]C(=O)C(=O)CC1CO1 + hydrogen atom ([H]), 95.6
- C-H: C[Si](C)(C)CC(=O)C(=O)[CH]C1CO1 + hydrogen atom ([H]), 89.9
- C-H: C[Si](C)(C)CC(=O)C(=O)C[C]1CO1 + hydrogen atom ([H]), 102.6
- C-H: C[Si](C)(C)CC(=O)C(=O)CC1[CH]O1 + hydrogen atom ([H]), 104.5

NCC1(F)CCCCC1:

- C-N: amino radical ([NH2]) + [CH2]C1(F)CCCCC1, 87.3
- C-C: [CH2]N + F[C]1CCCCC1, 84.1
- C-F: NC[C]1CCCCC1 + fluorine atom ([F]), 117.6
- N-H: [NH]CC1(F)CCCCC1 + hydrogen atom ([H]), 99.7
- C-H: N[CH]C1(F)CCCCC1 + hydrogen atom ([H]), 92.0
- C-H: NCC1(F)[CH]CCCC1 + hydrogen atom ([H]), 100.0
- C-H: NCC1(F)C[CH]CCC1 + hydrogen atom ([H]), 99.1
- C-H: NCC1(F)CC[CH]CC1 + hydrogen atom ([H]), 99.2